Calculated tautomeric equilibria (gas phase, 298.15 K, from a machine-learned potential, ±0.3 kcal/mol)

| tautomer A | tautomer B | ΔH (A to B) (kcal/mol) | ΔG (A to B) (kcal/mol) |
| --- | --- | --- | --- |
| CBCC(=N)O | CBCC(N)=O | -11.9 | -12.3 |